Bonds broken and formed (computed, gas phase, 298.15 K, bond dissociation enthalpies in kJ/mol, from a machine-learned potential, ±2 kJ/mol):

OCC(O)CCF + hydrogen peroxide, OO -> OCC(O)CC(O)F + water, O
Broken: C-H in OCC(O)CCF 418, O-O in hydrogen peroxide, OO 210
Formed: C-O in OCC(O)CC(O)F 441, H-O in water, O 496
ΔH = 628 - 937 = -309 kJ/mol